Computed conformers (isolated molecules, atoms numbered as in the SMILES, hydrogens last, ±0.1 kcal/mol)

CC(C)[C@H]1CC[C@@H]1NOCN:

conformer	shape	relative energy (kcal/mol)
1	C1-C2-C4-C5 67°; C6-C7-N8-O9 -63°; C7-N8-O9-C10 126°; N8-O9-C10-N11 69°; O9-C10-N11-H28 -64°	0.00
2	C1-C2-C4-C5 63°; C6-C7-N8-O9 170°; C7-N8-O9-C10 128°; N8-O9-C10-N11 69°; O9-C10-N11-H28 -64°	0.43
3	C1-C2-C4-C5 62°; C6-C7-N8-O9 171°; C7-N8-O9-C10 144°; N8-O9-C10-N11 -66°; O9-C10-N11-H28 -58°	0.75
4	C1-C2-C4-C5 64°; C6-C7-N8-O9 -45°; C7-N8-O9-C10 -126°; N8-O9-C10-N11 178°; O9-C10-N11-H28 -60°	0.98
5	C1-C2-C4-C5 67°; C6-C7-N8-O9 82°; C7-N8-O9-C10 -122°; N8-O9-C10-N11 179°; O9-C10-N11-H28 -59°	1.66

COC(=O)[C@H]1CC[C@H]2O[C@H](C(F)F)[C@]2(N)C1:

conformer	shape	relative energy (kcal/mol)
1	C1-O2-C3-O4 4°; O2-C3-C5-C6 13°; O9-C10-C11-F12 -63°; C10-C14-N15-H28 33°; C3 on C5 axial; O9 on C8 equatorial; C10 on C14 equatorial; N15 on C14 axial	0.00
2	C1-O2-C3-O4 4°; O2-C3-C5-C6 13°; O9-C10-C11-F12 -170°; C10-C14-N15-H28 -86°; C3 on C5 axial; O9 on C8 equatorial; C10 on C14 equatorial; N15 on C14 axial	0.03
3	C1-O2-C3-O4 -4°; O2-C3-C5-C6 -171°; O9-C10-C11-F12 -171°; C10-C14-N15-H28 39°; C3 on C5 axial; O9 on C8 equatorial; C10 on C14 equatorial; N15 on C14 axial	0.06
4	C1-O2-C3-O4 -3°; O2-C3-C5-C6 -171°; O9-C10-C11-F12 -64°; C10-C14-N15-H28 -79°; C3 on C5 axial; O9 on C8 equatorial; C10 on C14 equatorial; N15 on C14 axial	0.07

COC(=O)[C@H]1CC[C@H]2O[C@H](C(F)F)[C@@]2(N)C1:

conformer	shape	relative energy (kcal/mol)
1	C1-O2-C3-O4 0°; O2-C3-C5-C6 -57°; O9-C10-C11-F12 -179°; C10-C14-N15-H28 78°	0.00
2	C1-O2-C3-O4 0°; O2-C3-C5-C6 -18°; O9-C10-C11-F12 -61°; C10-C14-N15-H28 -43°	0.22
3	C1-O2-C3-O4 -1°; O2-C3-C5-C6 167°; O9-C10-C11-F12 -59°; C10-C14-N15-H28 -44°	0.39
4	C1-O2-C3-O4 1°; O2-C3-C5-C6 -52°; O9-C10-C11-F12 -51°; C10-C14-N15-H28 -72°	1.35
5	C1-O2-C3-O4 -1°; O2-C3-C5-C6 166°; O9-C10-C11-F12 68°; C10-C14-N15-H28 79°	2.35

COC(=O)[C@H]1CC[C@H]2O[C@@H](C(F)F)[C@]2(N)C1:

conformer	shape	relative energy (kcal/mol)
1	C1-O2-C3-O4 -3°; O2-C3-C5-C6 -172°; O9-C10-C11-F12 164°; C10-C14-N15-H28 43°; C3 on C5 axial; O9 on C8 equatorial; C10 on C14 equatorial; N15 on C14 axial	0.00
2	C1-O2-C3-O4 4°; O2-C3-C5-C6 11°; O9-C10-C11-F12 -75°; C10-C14-N15-H28 -82°; C3 on C5 axial; O9 on C8 equatorial; C10 on C14 equatorial; N15 on C14 axial	0.16
3	C1-O2-C3-O4 -5°; O2-C3-C5-C6 -171°; O9-C10-C11-F12 51°; C10-C14-N15-H28 38°; C3 on C5 axial; O9 on C8 equatorial; C10 on C14 equatorial; N15 on C14 axial	1.03
4	C1-O2-C3-O4 5°; O2-C3-C5-C6 12°; O9-C10-C11-F12 171°; C10-C14-N15-H28 33°; C3 on C5 axial; O9 on C8 equatorial; C10 on C14 equatorial; N15 on C14 axial	1.11

CN(C)[C@H]1C(=O)NC(=O)[C@H]1C(=O)O:

conformer	shape	relative energy (kcal/mol)
1	C1-N2-C4-C5 84°; C8-C10-C11-O12 27°; C10-C11-O13-H23 -177°	0.00
2	C1-N2-C4-C5 -52°; C8-C10-C11-O12 171°; C10-C11-O13-H23 -3°; hydrogen bond O13-H···O9 1.82 Å	1.14
3	C1-N2-C4-C5 86°; C8-C10-C11-O12 -16°; C10-C11-O13-H23 -26°; hydrogen bond O13-H···N2 1.79 Å	1.78
4	C1-N2-C4-C5 150°; C8-C10-C11-O12 166°; C10-C11-O13-H23 2°; hydrogen bond O13-H···O9 1.78 Å	2.51

CN(C)[C@H]1C(=O)NC(=O)[C@@H]1C(=O)O:

conformer	shape	relative energy (kcal/mol)
1	C1-N2-C4-C5 -46°; C8-C10-C11-O12 -88°; C10-C11-O13-H23 -177°	0.00
2	C1-N2-C4-C5 -60°; C8-C10-C11-O12 -142°; C10-C11-O13-H23 -11°; hydrogen bond O13-H···O9 1.86 Å	0.20
3	C1-N2-C4-C5 172°; C8-C10-C11-O12 -83°; C10-C11-O13-H23 -177°	0.81
4	C1-N2-C4-C5 173°; C8-C10-C11-O12 123°; C10-C11-O13-H23 179°	1.64